**Computed bond strengths (isolated molecules, 298.15 K, machine-learned potential, ±0.5 kcal/mol)**

**CS(=O)(=O)c1nnon1**

{"bond": "C-S", "radicals_formed": "[CH3] + O=[S](=O)c1nnon1", "bond_dissociation_enthalpy_kcal_per_mol": 75.8}
{"bond": "C-S", "radicals_formed": "C[S](=O)=O + [c]1nnon1", "bond_dissociation_enthalpy_kcal_per_mol": 81.1}
{"bond": "C-H", "radicals_formed": "[CH2]S(=O)(=O)c1nnon1 + [H]", "bond_dissociation_enthalpy_kcal_per_mol": 105.5}

**CS(=O)(=O)c1nnsn1**

{"bond": "C-S", "radicals_formed": "[CH3] + O=[S](=O)c1nnsn1", "bond_dissociation_enthalpy_kcal_per_mol": 74.9}
{"bond": "C-S", "radicals_formed": "C[S](=O)=O + [c]1nnsn1", "bond_dissociation_enthalpy_kcal_per_mol": 77.2}
{"bond": "C-H", "radicals_formed": "[CH2]S(=O)(=O)c1nnsn1 + [H]", "bond_dissociation_enthalpy_kcal_per_mol": 105.0}

**CSC(C)C1CCNC1**

{"bond": "C-S", "radicals_formed": "C[S] + C[CH]C1CCNC1", "bond_dissociation_enthalpy_kcal_per_mol": 72.4}
{"bond": "C-S", "radicals_formed": "[CH3] + CC([S])C1CCNC1", "bond_dissociation_enthalpy_kcal_per_mol": 73.0}
{"bond": "C-C", "radicals_formed": "C[CH]SC + [CH]1CCNC1", "bond_dissociation_enthalpy_kcal_per_mol": 79.8}
{"bond": "C-C", "radicals_formed": "CS[CH]C1CCNC1 + [CH3]", "bond_dissociation_enthalpy_kcal_per_mol": 82.2}
{"bond": "C-H", "radicals_formed": "CSC(C)C1C[CH]NC1 + [H]", "bond_dissociation_enthalpy_kcal_per_mol": 90.5}
{"bond": "C-H", "radicals_formed": "CSC(C)C1[CH]NCC1 + [H]", "bond_dissociation_enthalpy_kcal_per_mol": 91.5}
{"bond": "N-H", "radicals_formed": "CSC(C)C1CC[N]C1 + [H]", "bond_dissociation_enthalpy_kcal_per_mol": 91.9}
{"bond": "C-H", "radicals_formed": "CS[C](C)C1CCNC1 + [H]", "bond_dissociation_enthalpy_kcal_per_mol": 92.7}
{"bond": "C-H", "radicals_formed": "[CH2]SC(C)C1CCNC1 + [H]", "bond_dissociation_enthalpy_kcal_per_mol": 93.4}
{"bond": "C-H", "radicals_formed": "CSC(C)[C]1CCNC1 + [H]", "bond_dissociation_enthalpy_kcal_per_mol": 94.8}
{"bond": "C-H", "radicals_formed": "CSC(C)C1[CH]CNC1 + [H]", "bond_dissociation_enthalpy_kcal_per_mol": 97.5}
{"bond": "C-H", "radicals_formed": "[CH2]C(SC)C1CCNC1 + [H]", "bond_dissociation_enthalpy_kcal_per_mol": 100.7}

**CSC1(C#N)CCCC1**

{"bond": "C-S", "radicals_formed": "C[S] + N#C[C]1CCCC1", "bond_dissociation_enthalpy_kcal_per_mol": 60.5}
{"bond": "C-S", "radicals_formed": "[CH3] + N#CC1([S])CCCC1", "bond_dissociation_enthalpy_kcal_per_mol": 76.0}
{"bond": "C-H", "radicals_formed": "[CH2]SC1(C#N)CCCC1 + [H]", "bond_dissociation_enthalpy_kcal_per_mol": 94.8}
{"bond": "C-H", "radicals_formed": "CSC1(C#N)[CH]CCC1 + [H]", "bond_dissociation_enthalpy_kcal_per_mol": 96.6}
{"bond": "C-H", "radicals_formed": "CSC1(C#N)C[CH]CC1 + [H]", "bond_dissociation_enthalpy_kcal_per_mol": 96.7}
{"bond": "C-C", "radicals_formed": "CS[C]1CCCC1 + [C]#N", "bond_dissociation_enthalpy_kcal_per_mol": 111.0}

**CSC1(C(=O)O)CC1**

{"bond": "C-S", "radicals_formed": "[CH3] + O=C(O)C1([S])CC1", "bond_dissociation_enthalpy_kcal_per_mol": 70.6}
{"bond": "C-S", "radicals_formed": "C[S] + O=C(O)[C]1CC1", "bond_dissociation_enthalpy_kcal_per_mol": 80.8}
{"bond": "C-C", "radicals_formed": "CS[C]1CC1 + O=[C]O", "bond_dissociation_enthalpy_kcal_per_mol": 94.0}
{"bond": "C-H", "radicals_formed": "[CH2]SC1(C(=O)O)CC1 + [H]", "bond_dissociation_enthalpy_kcal_per_mol": 95.4}
{"bond": "O-H", "radicals_formed": "CSC1(C([O])=O)CC1 + [H]", "bond_dissociation_enthalpy_kcal_per_mol": 105.8}
{"bond": "C-O", "radicals_formed": "CSC1([C]=O)CC1 + [OH]", "bond_dissociation_enthalpy_kcal_per_mol": 108.8}
{"bond": "C-H", "radicals_formed": "CSC1(C(=O)O)[CH]C1 + [H]", "bond_dissociation_enthalpy_kcal_per_mol": 109.7}

**CSC1(C(C)C)NC1C**

{"bond": "C-S", "radicals_formed": "[CH3] + CC(C)C1([S])NC1C", "bond_dissociation_enthalpy_kcal_per_mol": 69.0}
{"bond": "C-S", "radicals_formed": "C[S] + CC(C)[C]1NC1C", "bond_dissociation_enthalpy_kcal_per_mol": 77.1}
{"bond": "C-C", "radicals_formed": "C[CH]C1(SC)NC1C + [CH3]", "bond_dissociation_enthalpy_kcal_per_mol": 85.3}
{"bond": "C-C", "radicals_formed": "CS[C]1NC1C + C[CH]C", "bond_dissociation_enthalpy_kcal_per_mol": 88.4}
{"bond": "C-H", "radicals_formed": "CSC1([C](C)C)NC1C + [H]", "bond_dissociation_enthalpy_kcal_per_mol": 93.4}
{"bond": "C-H", "radicals_formed": "[CH2]SC1(C(C)C)NC1C + [H]", "bond_dissociation_enthalpy_kcal_per_mol": 94.2}
{"bond": "N-H", "radicals_formed": "CSC1(C(C)C)[N]C1C + [H]", "bond_dissociation_enthalpy_kcal_per_mol": 94.4}
{"bond": "C-C", "radicals_formed": "CSC1(C(C)C)[CH]N1 + [CH3]", "bond_dissociation_enthalpy_kcal_per_mol": 95.4}
{"bond": "C-H", "radicals_formed": "[CH2]C1NC1(SC)C(C)C + [H]", "bond_dissociation_enthalpy_kcal_per_mol": 98.4}
{"bond": "C-H", "radicals_formed": "[CH2]C(C)C1(SC)NC1C + [H]", "bond_dissociation_enthalpy_kcal_per_mol": 101.6}
{"bond": "C-H", "radicals_formed": "CSC1(C(C)C)N[C]1C + [H]", "bond_dissociation_enthalpy_kcal_per_mol": 102.0}